# Computed proton affinities (gas phase, 298.15 K, ±2 kJ/mol)

## O=[N+]([O-])C1CCCNC1

ion formed	atom	proton affinity (kJ/mol)
O=[N+]([O-])C1CCC[NH2+]C1	N	930.1

## COC(=O)C1CCCC(N)C1

ion formed	atom	proton affinity (kJ/mol)
COC(=[OH+])C1CCCC(N)C1	O	852.0

## C=C(COC=CO)[N+](=O)[O-]

ion formed	atom	proton affinity (kJ/mol)
C=C(C[OH+]C=CO)[N+](=O)[O-]	O	810.9
C=C(COC=C[OH2+])[N+](=O)[O-]	O	796.1

## CCCNCC(C)(C)C

ion formed	atom	proton affinity (kJ/mol)
CCC[NH2+]CC(C)(C)C	N	969.5

## [SiH3]c1ncccc1S

ion formed	atom	proton affinity (kJ/mol)
[SiH3]c1[nH+]cccc1S	N	944.4
[SiH3]c1ncccc1[SH2+]	S	775.1

## CP(C)(=O)c1ccc(C(F)(F)F)cc1

ion formed	atom	proton affinity (kJ/mol)
CP(C)(=[OH+])c1ccc(C(F)(F)F)cc1	O	909.9

## C=Cc1ccc2ccc(SC)cc2n1

ion formed	atom	proton affinity (kJ/mol)
C=Cc1ccc2ccc(SC)cc2[nH+]1	N	975.4
C=Cc1ccc2ccc([SH+]C)cc2n1	S	844.1

## COCOC(=O)NCC(=O)OC

ion formed	atom	proton affinity (kJ/mol)
COCOC(=[OH+])NCC(=O)OC	O	896.1

## COc1cccc(N)n1

ion formed	atom	proton affinity (kJ/mol)
COc1cccc(N)[nH+]1	N	949.3
COc1cccc([NH3+])n1	N	878.2
C[OH+]c1cccc(N)n1	O	802.8

## N#CCC1C(=O)OCC1Oc1ccccc1

ion formed	atom	proton affinity (kJ/mol)
N#CCC1C(=[OH+])OCC1Oc1ccccc1	O	826.1
[NH+]#CCC1C(=O)OCC1Oc1ccccc1	N	812.3
N#CCC1C(=O)OCC1[OH+]c1ccccc1	O	777.2
N#CCC1C(=O)[OH+]CC1Oc1ccccc1	O	741.7

## CC(=O)Nc1cccc(NCC(C)C)c1

ion formed	atom	proton affinity (kJ/mol)
CC(=O)Nc1cccc([NH2+]CC(C)C)c1	N	946.0
CC(=[OH+])Nc1cccc(NCC(C)C)c1	O	920.4

## CON1CC1OC(C)=O

ion formed	atom	proton affinity (kJ/mol)
CO[NH+]1CC1OC(C)=O	N	886.1
CON1CC1OC(C)=[OH+]	O	853.6
CON1CC1[OH+]C(C)=O	O	755.8